Vibrations (computed, isolated molecules, harmonic)

**C[Si](C)(C)C/C([SiH3])=N/O, C5H15NOSi2**

Vibrational wavenumbers, cm⁻¹: 26, 65, 91, 141, 152, 160, 168, 182, 195, 197, 217, 221, 235, 267, 309, 368, 418, 536, 585, 616, 663, 677, 684, 696, 710, 716, 719, 780, 817, 865, 873, 878, 919, 955, 969, 971, 1107, 1176, 1224, 1289, 1290, 1297, 1357, 1446, 1457, 1459, 1461, 1469, 1472, 1478, 1638, 2249, 2270, 2278, 3026, 3027, 3030, 3030, 3087, 3106, 3110, 3111, 3112, 3113, 3118, 3844
Zero-point energy: 497.5 kJ/mol
Entropy at 298.15 K (vibrations below 60 cm^-1 counted as 60): 490.5 J/(mol K)
Rotational constants (GHz): 1.739, 0.688, 0.600

**Cc1ccc(/C(CC2CC2)=N\O)cc1, C12H15NO**

Vibrational wavenumbers, cm⁻¹: 19, 32, 39, 62, 74, 133, 167, 222, 264, 294, 323, 351, 390, 400, 410, 431, 456, 502, 611, 654, 667, 688, 743, 781, 812, 821, 835, 850, 854, 900, 952, 965, 982, 988, 1002, 1012, 1041, 1049, 1064, 1076, 1093, 1134, 1140, 1153, 1202, 1207, 1224, 1244, 1263, 1298, 1317, 1332, 1346, 1388, 1417, 1424, 1440, 1473, 1481, 1495, 1501, 1520, 1554, 1615, 1663, 1692, 3036, 3039, 3095, 3106, 3128, 3142, 3146, 3166, 3172, 3173, 3192, 3218, 3228, 3241, 3843
Zero-point energy: 642.7 kJ/mol
Entropy at 298.15 K (vibrations below 60 cm^-1 counted as 60): 493.8 J/(mol K)
Rotational constants (GHz): 1.052, 0.424, 0.353

**Cc1ccc(/C(C[Si](C)(C)C)=N/O)cc1, C12H19NOSi**

Vibrational wavenumbers, cm⁻¹: 20, 21, 30, 40, 93, 113, 145, 153, 158, 168, 172, 182, 213, 215, 229, 264, 318, 344, 351, 396, 411, 414, 454, 501, 567, 591, 642, 650, 670, 679, 695, 708, 715, 730, 767, 787, 820, 836, 843, 853, 868, 879, 886, 952, 964, 992, 1007, 1039, 1062, 1065, 1132, 1158, 1173, 1206, 1244, 1288, 1291, 1297, 1309, 1322, 1340, 1407, 1418, 1434, 1454, 1455, 1457, 1459, 1469, 1470, 1475, 1495, 1501, 1556, 1612, 1661, 1671, 3024, 3027, 3028, 3039, 3064, 3104, 3106, 3109, 3110, 3111, 3112, 3121, 3122, 3127, 3171, 3174, 3200, 3209, 3844
Zero-point energy: 743.0 kJ/mol
Entropy at 298.15 K (vibrations below 60 cm^-1 counted as 60): 571.1 J/(mol K)
Rotational constants (GHz): 0.886, 0.316, 0.270

**Cc1ccc(/C(C[Si](C)(C)C)=N\O)cc1, C12H19NOSi**

Vibrational wavenumbers, cm⁻¹: 26, 29, 39, 56, 66, 110, 141, 153, 159, 165, 171, 190, 214, 214, 222, 247, 293, 322, 342, 381, 402, 410, 443, 499, 574, 627, 644, 660, 663, 678, 690, 704, 717, 724, 739, 782, 819, 822, 842, 854, 866, 876, 881, 964, 969, 988, 1008, 1040, 1064, 1084, 1132, 1156, 1192, 1205, 1244, 1288, 1289, 1296, 1302, 1324, 1342, 1382, 1417, 1435, 1444, 1456, 1458, 1460, 1468, 1471, 1476, 1496, 1500, 1552, 1615, 1662, 1686, 3023, 3026, 3026, 3030, 3039, 3091, 3103, 3106, 3108, 3109, 3111, 3112, 3114, 3128, 3171, 3173, 3189, 3209, 3844
Zero-point energy: 741.9 kJ/mol
Entropy at 298.15 K (vibrations below 60 cm^-1 counted as 60): 576.2 J/(mol K)
Rotational constants (GHz): 0.752, 0.365, 0.295